# Calculated geometry and vibrations (gas phase, Å, at the energy minimum)

## C(=N\c1cnn[nH]1)/N1CSC[C@H]2CCCC[C@H]21, C11H17N5S

34
C(=N\c1cnn[nH]1)/N1CSC[C@H]2CCCC[C@H]21 C11H17N5S
C -0.7575 -0.8336 -0.7250
C 3.1096 0.6867 -0.3941
H 1.9130 -1.4700 0.8807
N -4.8514 -1.3862 -1.7006
C -3.6404 -1.5366 -1.0975
C 1.2570 1.9209 0.8377
H 1.9089 2.7962 0.8081
H 0.6098 1.9803 -0.0407
C 1.2388 -0.6133 0.7609
C 1.4553 -0.9278 -1.6700
H 3.6902 1.6081 -0.3668
C 2.1103 0.6597 0.7597
H -0.3662 -1.4622 1.9396
H -3.5442 -2.0249 -0.1450
C 0.4177 1.9220 2.1089
H -1.2528 0.8165 1.3678
H 2.7040 0.6025 1.6804
N -1.2890 -0.8951 -1.8984
H -1.0325 0.6565 3.0940
H -3.0081 -0.1544 -3.8267
N -4.6874 -0.8117 -2.8568
H 0.9335 -0.7263 2.8402
H 3.8059 -0.1517 -0.3163
N 0.5763 -0.8158 -0.5306
H 2.1992 -1.7011 -1.4651
C -2.6649 -1.0187 -1.9255
C -0.4959 0.7033 2.1458
H -0.1756 2.8342 2.1734
H -1.3582 -0.8018 0.1774
H 1.0804 1.9100 2.9795
H 0.8671 -1.1956 -2.5414
N -3.3675 -0.5932 -2.9979
C 0.2948 -0.5940 1.9634
S 2.3200 0.6169 -2.0190

Harmonic vibrations (cm^-1): 22, 32, 60, 98, 121, 131, 181, 244, 251, 293, 309, 318, 350, 370, 397, 424, 442, 460, 508, 532, 585, 648, 657, 709, 716, 720, 758, 769, 795, 804, 844, 852, 866, 891, 919, 944, 972, 988, 998, 1003, 1061, 1068, 1072, 1073, 1078, 1112, 1118, 1138, 1162, 1176, 1183, 1235, 1251, 1267, 1272, 1284, 1310, 1321, 1324, 1338, 1344, 1362, 1368, 1373, 1379, 1394, 1396, 1409, 1421, 1445, 1460, 1471, 1489, 1492, 1496, 1498, 1510, 1616, 1676, 2987, 2998, 3021, 3030, 3035, 3035, 3038, 3046, 3078, 3080, 3085, 3093, 3102, 3159, 3161, 3270, 3667
Zero-point energy: 180.6 kcal/mol
Entropy at 298.15 K (vibrations below 60 cm^-1 counted as 60): 506.6 J/(mol K)
Rotational constants (GHz): 0.725, 0.255, 0.213

## C=C[C@H](OC(=O)CC=O)S(C)(=O)=O, C7H10O5S

23
C=C[C@H](OC(=O)CC=O)S(C)(=O)=O C7H10O5S
C 2.0285 -1.7678 1.8830
H -0.3615 -2.1172 -0.4283
C -2.3654 1.2964 0.4843
C 2.3254 -0.3401 1.4918
C -0.9084 -0.5482 -1.7306
H 3.4046 -0.1920 1.5135
O -1.8698 2.3181 -1.8642
H -1.4525 -0.2439 -2.6148
H -2.9386 0.5164 -0.0073
C -0.9204 -1.8071 -1.2997
O -0.3787 2.9125 0.0382
H -3.0054 2.1314 0.7595
O 1.4293 -2.5523 1.1932
H 1.8792 0.3179 2.2396
H -1.4806 -2.5569 -1.8382
H 2.4139 -2.0620 2.8729
C -0.1434 0.5476 -1.0664
S -1.1929 1.9594 -0.6533
O 2.4902 0.1451 -0.8557
C 1.8141 0.0061 0.1220
H -1.8355 0.9161 1.3523
H 0.6019 0.9806 -1.7383
O 0.4660 0.1399 0.1467

Harmonic vibrations (cm^-1): 20, 46, 54, 78, 103, 117, 147, 166, 186, 199, 230, 276, 316, 330, 361, 439, 452, 516, 548, 566, 600, 667, 724, 743, 835, 874, 925, 939, 970, 977, 978, 998, 1028, 1034, 1052, 1149, 1169, 1192, 1257, 1282, 1319, 1340, 1350, 1361, 1384, 1421, 1452, 1456, 1458, 1465, 1692, 1785, 1829, 2958, 3063, 3067, 3069, 3121, 3160, 3173, 3184, 3191, 3258
Zero-point energy: 107.4 kcal/mol
Entropy at 298.15 K (vibrations below 60 cm^-1 counted as 60): 503.5 J/(mol K)
Rotational constants (GHz): 1.206, 0.468, 0.424

## C[S@](=O)[C@H]1O[C@@H]1Cc1ccccc1, C10H12O2S

25
C[S@](=O)[C@H]1O[C@@H]1Cc1ccccc1 C10H12O2S
H -3.0868 0.3775 3.1245
C 1.2239 -0.4412 0.2866
H -0.8883 -0.6770 2.7545
O 2.4691 -0.8032 -0.3404
C -3.6713 0.2586 1.0620
H 0.4665 -2.1725 1.2496
H 4.2446 0.7540 -1.3285
S 2.1420 1.8185 -1.0956
O 2.5022 2.2318 0.2787
H -4.6362 0.7169 1.2241
H 1.3571 0.2248 1.1328
H 3.4581 1.0228 -2.9226
C -1.5614 -0.5259 1.9199
C 3.6797 1.4493 -1.9452
H 4.2111 2.3902 -2.0568
H 0.2020 -2.1340 -0.4909
H 1.1468 -0.2621 -1.9306
C -2.0523 -0.7344 -0.4201
C 1.6053 0.0965 -1.0130
C -2.8009 0.0671 2.1296
C -3.2950 -0.1447 -0.2140
C 0.1908 -1.5267 0.4144
H -3.9681 -0.0025 -1.0477
H -1.7650 -1.0506 -1.4149
C -1.1739 -0.9332 0.6436

Harmonic vibrations (cm^-1): 20, 34, 45, 101, 138, 176, 205, 228, 308, 326, 354, 365, 410, 411, 505, 514, 594, 629, 697, 710, 714, 756, 815, 853, 858, 885, 928, 946, 965, 986, 991, 1006, 1019, 1050, 1052, 1073, 1112, 1122, 1163, 1174, 1199, 1210, 1231, 1254, 1301, 1329, 1332, 1336, 1362, 1455, 1472, 1474, 1490, 1494, 1534, 1634, 1655, 3046, 3050, 3102, 3121, 3150, 3151, 3167, 3169, 3171, 3188, 3198, 3210
Zero-point energy: 125.4 kcal/mol
Entropy at 298.15 K (vibrations below 60 cm^-1 counted as 60): 468.1 J/(mol K)
Rotational constants (GHz): 1.511, 0.344, 0.329

## C[S@](=O)[C@@H]1O[C@@H]1Cc1ccccc1, C10H12O2S

25
C[S@](=O)[C@@H]1O[C@@H]1Cc1ccccc1 C10H12O2S
C -0.9056 0.7350 0.7615
C -1.0362 -1.2226 -2.4948
H 0.0999 -1.3575 -0.6859
H 2.5285 -0.0788 3.7105
H -3.4289 1.0837 -3.1451
C 1.6793 0.5924 1.1642
C 2.8526 -0.8559 3.0205
H 3.7765 -0.5805 2.5153
C -2.0261 -0.5406 -3.1957
S 1.5758 -1.0927 1.7836
O 1.1117 1.5784 2.0098
C -0.6781 -0.8187 -1.2141
C -1.3103 0.2743 -0.6165
H 0.6389 2.1099 0.0178
H -1.5923 1.5076 1.1093
H -2.7946 1.8001 -0.8704
C -2.6577 0.5489 -2.6087
H 2.9747 -1.8021 3.5407
H -0.5397 -2.0708 -2.9445
H 2.6509 0.8083 0.7263
H -0.9464 -0.0848 1.4788
O 2.1480 -1.9457 0.7135
C 0.4808 1.3166 0.7412
C -2.2983 0.9529 -1.3265
H -2.3035 -0.8577 -4.1909

Harmonic vibrations (cm^-1): 32, 50, 55, 91, 137, 174, 220, 263, 273, 310, 338, 381, 392, 411, 475, 523, 596, 628, 699, 713, 750, 764, 817, 847, 866, 878, 934, 949, 956, 986, 994, 1011, 1018, 1051, 1061, 1090, 1108, 1119, 1143, 1174, 1207, 1223, 1229, 1257, 1314, 1327, 1335, 1351, 1373, 1456, 1470, 1473, 1487, 1496, 1537, 1633, 1655, 3043, 3055, 3103, 3114, 3138, 3151, 3161, 3167, 3170, 3186, 3197, 3207
Zero-point energy: 125.5 kcal/mol
Entropy at 298.15 K (vibrations below 60 cm^-1 counted as 60): 468.2 J/(mol K)
Rotational constants (GHz): 1.564, 0.395, 0.332

## CCC[C@](N)(O)CC#N, C6H12N2O

21
CCC[C@](N)(O)CC#N C6H12N2O
H 0.7304 3.2275 0.6776
H 1.5458 0.2602 0.0731
C -0.3150 -0.7789 0.1172
H -0.7064 -0.5951 -1.8605
H 0.1824 1.3580 -1.6767
N -0.2586 -1.2561 -1.2411
H 0.2933 -1.5009 2.0565
H 0.5339 3.7232 -1.0012
H 1.9171 2.7397 -0.5292
N -1.2324 -3.9918 0.8574
C 0.0527 1.6406 -0.6301
O -1.6287 -0.4567 0.5660
H -2.1868 -1.2322 0.4529
C 0.8535 2.9062 -0.3567
C 0.4992 0.4984 0.2718
C 0.2806 -1.8650 1.0312
H 1.2970 -2.0971 0.7189
H 0.4207 0.8135 1.3145
H -0.7386 -2.1430 -1.3386
C -0.5307 -3.0789 0.9691
H -1.0095 1.8283 -0.4723

Harmonic vibrations (cm^-1): 66, 82, 104, 121, 186, 249, 316, 325, 346, 353, 375, 384, 437, 446, 502, 680, 754, 817, 849, 882, 899, 919, 959, 1006, 1046, 1070, 1121, 1168, 1186, 1254, 1266, 1288, 1315, 1336, 1356, 1402, 1419, 1455, 1466, 1481, 1504, 1509, 1518, 1671, 2292, 3036, 3037, 3045, 3080, 3082, 3096, 3115, 3119, 3139, 3502, 3595, 3798
Zero-point energy: 114.1 kcal/mol
Entropy at 298.15 K (vibrations below 60 cm^-1 counted as 60): 417.4 J/(mol K)
Rotational constants (GHz): 4.344, 0.772, 0.762

## N#Cc1c(O)sc2cc(N)cc(NNC(F)F)c12, C10H8F2N4OS

26
N#Cc1c(O)sc2cc(N)cc(NNC(F)F)c12 C10H8F2N4OS
C -1.0541 -0.6113 -1.0777
H -1.4787 -0.0976 -1.9274
H -2.8374 -3.3363 -1.2428
C -0.9029 -2.6048 0.2902
C -0.1334 0.0570 -0.2872
H -1.2619 3.4235 -0.9680
C -1.4438 -1.9304 -0.7967
F 0.5906 4.0462 -1.3441
C -0.4746 3.2651 -1.6982
H -1.1880 -3.6234 0.5132
H -2.9433 -1.9551 -2.1625
C 1.6821 -1.1218 2.7256
C 0.0252 -1.9254 1.0728
N -0.1331 1.8999 -1.7870
S 0.8148 -2.5915 2.4773
N 0.1997 1.3968 -0.5219
H 0.6039 1.7612 -2.4724
O 2.5259 -1.0617 3.7650
N 2.6434 2.0921 1.9637
H 2.9450 -0.1927 3.7815
C 1.3988 -0.1589 1.7969
H 1.1172 1.6753 -0.2033
N -2.3297 -2.5747 -1.6603
F -0.8544 3.6844 -2.9205
C 0.4305 -0.6094 0.8185
C 2.0582 1.0935 1.8651

Harmonic vibrations (cm^-1): 34, 40, 51, 78, 107, 112, 166, 181, 202, 223, 229, 257, 277, 285, 351, 355, 389, 413, 434, 468, 474, 494, 527, 539, 559, 579, 606, 613, 624, 640, 654, 665, 720, 744, 820, 860, 877, 893, 905, 1020, 1038, 1056, 1122, 1135, 1147, 1196, 1218, 1247, 1262, 1321, 1353, 1366, 1374, 1386, 1420, 1481, 1498, 1514, 1565, 1587, 1633, 1658, 1672, 2253, 3157, 3192, 3209, 3474, 3541, 3569, 3673, 3764
Zero-point energy: 113.7 kcal/mol
Entropy at 298.15 K (vibrations below 60 cm^-1 counted as 60): 543.1 J/(mol K)
Rotational constants (GHz): 0.505, 0.262, 0.174